Tautomeric equilibria (calculated, gas phase, 298.15 K, ±0.02 eV):

tautomer A	tautomer B	ΔH (A to B) (eV)	ΔG (A to B) (eV)	B at equilibrium (%)
CC(=O)N1CCC(N(C)C)C1	C=C(O)N1CCC(N(C)C)C1	1.060	1.076	<1
CC(=O)N1CCC(N)C1	C=C(O)N1CCC(N)C1	1.086	1.087	<1